**Bonds broken and formed, computed (isolated molecules, 298.15 K, bond dissociation enthalpies in kJ/mol, from a machine-learned potential, ±2 kJ/mol)**

O=Cc1ccc(Br)o1 + chlorine, ClCl -> hydrogen chloride, Cl + O=Cc1oc(Br)cc1Cl
Broken: H-C in O=Cc1ccc(Br)o1 505.6, Cl-Cl in chlorine, ClCl 242.0
Formed: H-Cl in hydrogen chloride, Cl 431.1, C-Cl in O=Cc1oc(Br)cc1Cl 419.4
ΔH = 747.6 - 850.5 = -102.9 kJ/mol